Computed geometry and vibrations (gas phase, Å, at the energy minimum):

c1c(O[C@H]2CC[C@H]3NCCC[C@H]3S2)nnc2c1CCN2, C14H20N4OS

40
c1c(O[C@H]2CC[C@H]3NCCC[C@H]3S2)nnc2c1CCN2
C -0.416 0.125 -2.340
C -0.233 1.034 -1.266
O -1.122 0.919 -0.250
C -0.876 1.724 0.912
C -2.119 1.624 1.766
C -2.495 0.184 2.113
C -1.332 -0.687 2.616
N -0.963 -1.687 1.621
C 0.082 -2.578 2.118
C 1.331 -1.855 2.611
C 0.963 -0.783 3.633
C -0.139 0.142 3.114
S 0.601 1.187 1.813
N 0.702 1.946 -1.200
N 1.599 2.073 -2.214
C 1.483 1.237 -3.213
C 0.486 0.238 -3.346
C 0.719 -0.484 -4.641
C 1.640 0.499 -5.389
N 2.340 1.193 -4.302
H -1.228 -0.586 -2.319
H -0.675 2.743 0.592
H -1.943 2.209 2.671
H -2.946 2.095 1.232
H -2.916 -0.306 1.237
H -3.282 0.212 2.868
H -1.677 -1.255 3.488
H -0.638 -1.208 0.787
H 0.334 -3.286 1.328
H -0.353 -3.156 2.940
H 2.026 -2.570 3.056
H 1.838 -1.392 1.762
H 0.590 -1.261 4.544
H 1.842 -0.201 3.917
H -0.473 0.796 3.923
H -0.193 -0.707 -5.189
H 1.243 -1.421 -4.446
H 2.346 -0.005 -6.044
H 1.039 1.193 -5.984
H 2.818 2.052 -4.519

Harmonic vibrations (cm^-1): 21, 42, 56, 78, 122, 132, 167, 197, 201, 217, 263, 283, 304, 329, 352, 360, 367, 407, 444, 453, 476, 497, 530, 561, 570, 593, 614, 653, 660, 700, 730, 741, 767, 773, 785, 838, 852, 862, 883, 886, 902, 906, 921, 938, 945, 955, 980, 990, 1033, 1061, 1069, 1078, 1086, 1101, 1123, 1132, 1147, 1149, 1162, 1198, 1200, 1211, 1213, 1234, 1254, 1274, 1276, 1295, 1311, 1320, 1325, 1336, 1341, 1349, 1368, 1374, 1381, 1382, 1394, 1395, 1398, 1413, 1436, 1478, 1483, 1485, 1487, 1494, 1498, 1500, 1504, 1536, 1614, 1691, 2997, 3008, 3016, 3018, 3039, 3040, 3046, 3054, 3058, 3070, 3081, 3089, 3091, 3110, 3115, 3117, 3125, 3203, 3500, 3609
Zero-point energy: 892.9 kJ/mol
Entropy at 298.15 K (vibrations below 60 cm^-1 counted as 60): 544.2 J/(mol K)
Rotational constants (GHz): 0.644, 0.180, 0.172

c1c(O[C@H]2CC[C@@H]3NCCC[C@H]3S2)nnc2c1CCN2, C14H20N4OS

40
c1c(O[C@H]2CC[C@@H]3NCCC[C@H]3S2)nnc2c1CCN2
C 3.305 1.136 -0.658
C 2.044 0.485 -0.707
O 1.202 0.796 0.307
C -0.104 0.223 0.263
C -0.117 -1.165 0.868
C -1.519 -1.762 0.866
C -2.527 -0.948 1.662
N -3.833 -1.592 1.581
C -4.829 -0.936 2.419
C -5.047 0.480 1.912
C -3.729 1.245 1.899
C -2.673 0.471 1.118
S -1.115 1.391 1.213
N 1.663 -0.352 -1.636
N 2.503 -0.650 -2.667
C 3.680 -0.084 -2.652
C 4.147 0.831 -1.675
C 5.542 1.240 -2.049
C 5.604 0.825 -3.531
N 4.670 -0.304 -3.600
H 3.529 1.825 0.143
H -0.453 0.196 -0.769
H 0.274 -1.096 1.885
H 0.551 -1.795 0.281
H -1.886 -1.849 -0.161
H -1.479 -2.775 1.273
H -2.178 -0.860 2.705
H -3.742 -2.566 1.839
H -5.755 -1.508 2.368
H -4.517 -0.894 3.474
H -5.774 0.995 2.541
H -5.455 0.431 0.900
H -3.857 2.239 1.468
H -3.374 1.379 2.925
H -2.975 0.401 0.068
H 6.261 0.662 -1.464
H 5.745 2.297 -1.897
H 6.600 0.522 -3.841
H 5.273 1.656 -4.162
H 4.345 -0.592 -4.509

Harmonic vibrations (cm^-1): 24, 36, 43, 98, 122, 135, 178, 188, 200, 206, 234, 267, 315, 339, 351, 362, 378, 395, 411, 429, 449, 477, 482, 540, 550, 566, 585, 614, 652, 717, 751, 759, 772, 788, 811, 834, 855, 873, 887, 890, 906, 909, 942, 958, 969, 987, 1004, 1043, 1050, 1058, 1064, 1085, 1087, 1120, 1131, 1149, 1150, 1164, 1167, 1186, 1197, 1199, 1214, 1221, 1251, 1270, 1277, 1294, 1305, 1313, 1323, 1327, 1338, 1350, 1364, 1373, 1382, 1384, 1395, 1405, 1414, 1418, 1438, 1478, 1482, 1485, 1491, 1494, 1495, 1498, 1511, 1536, 1614, 1694, 2922, 2938, 3010, 3022, 3027, 3033, 3042, 3045, 3054, 3072, 3078, 3083, 3084, 3094, 3102, 3118, 3127, 3209, 3524, 3609
Zero-point energy: 891.9 kJ/mol
Entropy at 298.15 K (vibrations below 60 cm^-1 counted as 60): 546.4 J/(mol K)
Rotational constants (GHz): 1.190, 0.117, 0.112